Computed reaction energies (isolated molecules, 298.15 K, from a machine-learned potential, ±4 kJ/mol)

reaction: ΔH (kJ/mol), Gibbs energy of reaction (kJ/mol)
- CCOc1cc(NO)c(NC)c(C(=O)OC)c1 + ClCl (chlorine) -> CCOc1cc(NO)c(NC)c(C(=O)OC)c1Cl + Cl (hydrogen chloride): -89.4, -87.3
- CCOc1cc(NO)c(NC)c(C(=O)OC)c1 + C (methane) -> CC (ethane) + CNc1c(NO)cc(OC)cc1C(=O)OC: 24.7, 21.1
- CCOc1cc(NO)c(NC)c(C(=O)OC)c1 + O[N+](=O)[O-] (nitric acid) -> CCOc1cc(NO)c(NC)c(C(=O)OC)c1[N+](=O)[O-] + O (water): -93.8, -88.2
- CCOc1cc(NO)c(NC)c(C(=O)OC)c1 + ClCl (chlorine) -> CNc1c(NO)cc(OC(C)Cl)cc1C(=O)OC + Cl (hydrogen chloride): -134.1, -130.1